Bond dissociation enthalpies, computed (gas phase, 298.15 K, ±0.019 eV)

**C#Cc1ccco1**

bond  radicals formed     bond dissociation enthalpy (eV)
C-H   C#Cc1cc[c]o1 + [H]  5.197
C-H   C#Cc1c[c]co1 + [H]  5.208
C-H   C#Cc1[c]cco1 + [H]  5.227
C-H   [C]#Cc1ccco1 + [H]  5.433
C-C   [C]#C + [c]1ccco1   6.357

**C#Cc1cccs1**

bond  radicals formed     bond dissociation enthalpy (eV)
C-H   C#Cc1c[c]cs1 + [H]  5.018
C-H   C#Cc1[c]ccs1 + [H]  5.054
C-H   C#Cc1cc[c]s1 + [H]  5.098
C-H   [C]#Cc1cccs1 + [H]  5.492
C-C   [C]#C + [c]1cccs1   6.261

**C#CC#CCC#C**

bond  radicals formed      bond dissociation enthalpy (eV)
C-H   C#CC#C[CH]C#C + [H]  3.418
C-C   C#CC#C[CH2] + [C]#C  4.670
C-C   [C]#CC#C + C#C[CH2]  4.781
C-H   [C]#CC#CCC#C + [H]   5.697
C-H   [C]#CCC#CC#C + [H]   5.799
C-C   [C]#C + [C]#CCC#C    7.049

**C#CCB(O)O**

bond  radicals formed     bond dissociation enthalpy (eV)
C-H   C#C[CH]B(O)O + [H]  3.771
C-B   C#C[CH2] + O[B]O    4.155
O-H   C#CCB([O])O + [H]   5.041
C-C   [C]#C + [CH2]B(O)O  5.374
C-H   [C]#CCB(O)O + [H]   5.731
B-O   C#CC[B]O + [OH]     6.526